Relaxed molecules, calculated positions (Å). Atoms in the order of the SMILES, hydrogens last

## CO[C@H](Cl)CCC(F)F

Positions:
C1 1.469 -0.307 2.550
O2 0.744 0.110 1.403
C3 0.109 -0.911 0.743
Cl4 1.318 -2.030 -0.056
C5 -0.821 -0.341 -0.300
C6 -0.116 0.595 -1.269
C7 -1.062 1.187 -2.274
F8 -1.678 0.206 -2.992
F9 -2.049 1.888 -1.647
H10 0.817 -0.855 3.235
H11 1.831 0.594 3.033
H12 2.308 -0.939 2.264
H13 -0.416 -1.570 1.436
H14 -1.288 -1.165 -0.836
H15 -1.604 0.200 0.233
H16 0.665 0.064 -1.814
H17 0.355 1.414 -0.728
H18 -0.580 1.861 -2.981

## C=CCC(=N)O

Positions:
C1 -1.351 0.269 1.659
C2 -0.191 0.532 1.059
C3 -0.034 0.683 -0.421
C4 0.730 -0.452 -1.050
N5 1.009 -1.589 -0.569
O6 1.120 -0.138 -2.305
H7 -2.263 0.157 1.087
H8 -1.419 0.162 2.731
H9 0.708 0.635 1.655
H10 0.490 1.607 -0.667
H11 -1.010 0.736 -0.907
H12 0.639 -1.678 0.372
H13 1.570 -0.922 -2.645

## C=C(/C=C/CC)CC(C)=O

Positions:
C1 -0.454 -1.153 2.610
C2 0.111 -0.485 1.593
C3 -0.622 0.578 0.908
C4 -0.144 1.324 -0.097
C5 -0.926 2.393 -0.791
C6 -1.106 2.093 -2.278
C7 1.498 -0.820 1.117
C8 1.535 -1.409 -0.287
C9 0.588 -2.543 -0.574
O10 2.303 -0.986 -1.122
H11 0.074 -1.939 3.132
H12 -1.456 -0.917 2.943
H13 -1.633 0.759 1.260
H14 0.863 1.155 -0.465
H15 -0.401 3.346 -0.683
H16 -1.897 2.508 -0.308
H17 -0.140 1.961 -2.765
H18 -1.677 1.176 -2.418
H19 -1.631 2.904 -2.780
H20 1.934 -1.562 1.790
H21 2.144 0.057 1.117
H22 0.660 -3.307 0.201
H23 -0.435 -2.167 -0.557
H24 0.811 -2.967 -1.548

## C=C[C@H](N)C[C@@H](F)C=C

Positions:
C1 -0.993 3.169 0.573
C2 -1.357 1.899 0.399
C3 -0.620 0.920 -0.467
N4 -1.422 0.426 -1.593
C5 -0.140 -0.274 0.352
C6 0.808 -1.170 -0.422
F7 1.964 -0.437 -0.690
C8 1.160 -2.411 0.329
C9 2.383 -2.719 0.750
H10 -0.107 3.565 0.092
H11 -1.561 3.841 1.200
H12 -2.249 1.522 0.892
H13 0.255 1.418 -0.889
H14 -1.676 1.199 -2.193
H15 -2.292 0.039 -1.246
H16 0.370 0.069 1.254
H17 -1.004 -0.865 0.671
H18 0.366 -1.417 -1.389
H19 0.326 -3.077 0.529
H20 3.220 -2.066 0.551
H21 2.568 -3.631 1.295

## CP(C)[C@H](CC(F)(F)F)C(=O)O

Positions:
C1 0.861 0.613 -2.059
P2 -0.755 0.823 -1.219
C3 -1.665 -0.588 -1.956
C4 -0.370 0.156 0.491
C5 0.674 1.055 1.145
C6 0.655 0.952 2.646
F7 -0.512 1.373 3.155
F8 0.832 -0.306 3.069
F9 1.618 1.699 3.196
C10 0.092 -1.270 0.442
O11 1.210 -1.633 0.178
O12 -0.915 -2.134 0.676
H13 1.265 -0.393 -1.952
H14 1.582 1.332 -1.674
H15 0.709 0.834 -3.116
H16 -2.577 -0.777 -1.392
H17 -1.073 -1.503 -1.994
H18 -1.946 -0.308 -2.972
H19 -1.313 0.206 1.035
H20 1.671 0.781 0.805
H21 0.492 2.101 0.899
H22 -0.536 -3.019 0.598

## NCCC(=O)Br

Positions:
N1 0.702 1.474 -0.324
C2 0.973 0.045 -0.230
C3 -0.077 -0.633 0.632
C4 -1.440 -0.577 0.006
O5 -1.736 -0.133 -1.049
Br6 -2.817 -1.376 1.160
H7 1.500 1.960 -0.708
H8 -0.072 1.636 -0.954
H9 1.939 -0.088 0.257
H10 1.023 -0.461 -1.201
H11 0.151 -1.687 0.800
H12 -0.146 -0.158 1.610

## COCCN(C)/C=C/C(F)F

Positions:
C1 0.333 0.480 -3.299
O2 0.627 0.949 -2.002
C3 1.098 -0.090 -1.172
C4 1.343 0.475 0.212
N5 0.144 0.870 0.916
C6 -0.395 2.190 0.657
C7 -0.660 -0.083 1.459
C8 -0.442 -1.412 1.525
C9 -1.396 -2.271 2.241
F10 -1.893 -3.254 1.426
F11 -0.795 -2.941 3.274
H12 1.222 0.059 -3.777
H13 -0.019 1.327 -3.879
H14 -0.445 -0.288 -3.272
H15 0.362 -0.901 -1.130
H16 2.034 -0.501 -1.571
H17 1.986 1.351 0.123
H18 1.869 -0.269 0.814
H19 -1.147 2.420 1.409
H20 0.404 2.926 0.736
H21 -0.838 2.271 -0.336
H22 -1.563 0.314 1.910
H23 0.415 -1.902 1.084
H24 -2.243 -1.723 2.653

## C=C[C@@H]1C=C[C@H](Oc2ccccc2)C=C1

Positions:
C1 -1.156 2.509 4.451
C2 -1.012 1.646 3.448
C3 0.153 1.650 2.491
C4 -0.326 1.903 1.091
C5 -0.038 1.123 0.049
C6 0.821 -0.099 0.151
O7 0.132 -1.250 -0.360
C8 0.076 -1.426 -1.710
C9 0.614 -0.556 -2.655
C10 0.498 -0.861 -4.012
C11 -0.149 -2.011 -4.433
C12 -0.688 -2.874 -3.480
C13 -0.577 -2.587 -2.130
C14 1.197 -0.425 1.561
C15 0.916 0.362 2.597
H16 -0.420 3.282 4.634
H17 -2.009 2.467 5.114
H18 -1.758 0.877 3.278
H19 0.811 2.474 2.790
H20 -0.960 2.770 0.951
H21 -0.443 1.356 -0.927
H22 1.739 0.027 -0.434
H23 1.113 0.356 -2.363
H24 0.918 -0.179 -4.739
H25 -0.237 -2.235 -5.486
H26 -1.197 -3.776 -3.790
H27 -0.986 -3.247 -1.378
H28 1.737 -1.352 1.702
H29 1.235 0.073 3.591